**Bond strengths (computed, gas phase, 298.15 K, some bonds left out, from a machine-learned potential, ±2 kJ/mol)**

O=C(O)CNC(=O)c1cccc([N+](=O)[O-])c1

| bond | radicals formed | bond dissociation enthalpy (kJ/mol) |
| --- | --- | --- |
| C-H | O=C(O)CNC(=O)c1cc[c]c([N+](=O)[O-])c1 + [H] | 484.5 |
| C-H | O=C(O)CNC(=O)c1[c]c([N+](=O)[O-])ccc1 + [H] | 477.1 |
| C-H | O=C(O)CNC(=O)c1c[c]cc([N+](=O)[O-])c1 + [H] | 475.5 |
| C-H | O=C(O)CNC(=O)c1[c]ccc([N+](=O)[O-])c1 + [H] | 470.0 |
| O-H | [O]C(=O)CNC(=O)c1cccc([N+](=O)[O-])c1 + [H] | 468.6 |
| C-O | O=[C]CNC(=O)c1cccc([N+](=O)[O-])c1 + [OH] | 463.2 |
| N-H | O=C(O)C[N]C(=O)c1cccc([N+](=O)[O-])c1 + [H] | 454.6 |
| C-C | O=[C]NCC(=O)O + O=[N+]([O-])c1c[c]ccc1 | 427.7 |
| C-N | [NH]CC(=O)O + O=[C]c1cccc([N+](=O)[O-])c1 | 410.2 |
| C-N | [CH2]C(=O)O + [NH]C(=O)c1cccc([N+](=O)[O-])c1 | 382.9 |
| C-C | O=[C]O + [CH2]NC(=O)c1cccc([N+](=O)[O-])c1 | 359.3 |
| C-H | O=C(O)[CH]NC(=O)c1cccc([N+](=O)[O-])c1 + [H] | 353.3 |
| C-N | O=C(O)CNC(=O)c1c[c]ccc1 + O=[N+][O-] | 305.1 |

COCC=CCOC(C)=O

| bond | radicals formed | bond dissociation enthalpy (kJ/mol) |
| --- | --- | --- |
| C-H | COCC=[C]COC(C)=O + [H] | 462.4 |
| C-H | COC[C]=CCOC(C)=O + [H] | 459.9 |
| C-C | [CH]=CCOC + [CH2]OC(C)=O | 420.1 |
| C-O | COCC=CC[O] + C[C]=O | 416.1 |
| C-H | [CH2]C(=O)OCC=CCOC + [H] | 412.3 |
| C-C | [CH2]OC + [CH]=CCOC(C)=O | 408.8 |
| C-H | [CH2]OCC=CCOC(C)=O + [H] | 403.6 |
| C-C | COCC=CCO[C]=O + [CH3] | 391.2 |
| C-O | [CH3] + CC(=O)OCC=CC[O] | 352.0 |
| C-H | COCC=C[CH]OC(C)=O + [H] | 349.7 |
| C-H | CO[CH]C=CCOC(C)=O + [H] | 335.8 |
| C-O | [CH2]C=CCOC + CC([O])=O | 309.1 |
| C-O | C[O] + [CH2]C=CCOC(C)=O | 294.7 |

CSSCC#N

| bond | radicals formed | bond dissociation enthalpy (kJ/mol) |
| --- | --- | --- |
| C-C | [CH2]SSC + [C]#N | 471.5 |
| C-H | [CH2]SSCC#N + [H] | 404.6 |
| C-H | CSS[CH]C#N + [H] | 369.8 |
| S-S | C[S] + N#CC[S] | 279.9 |
| C-S | [CH3] + N#CCS[S] | 257.9 |
| C-S | CS[S] + [CH2]C#N | 208.9 |

CSN1CCN(Cc2ccccc2)CC1

| bond | radicals formed | bond dissociation enthalpy (kJ/mol) |
| --- | --- | --- |
| C-H | CSN1CCN(Cc2[c]cccc2)CC1 + [H] | 469.2 |
| C-H | CSN1CCN(Cc2cc[c]cc2)CC1 + [H] | 466.9 |
| C-H | CSN1CCN(Cc2c[c]ccc2)CC1 + [H] | 465.3 |
| C-C | [CH2]N1CCN(SC)CC1 + [c]1ccccc1 | 396.2 |
| C-H | [CH2]SN1CCN(Cc2ccccc2)CC1 + [H] | 392.3 |
| C-H | CSN1[CH]CN(Cc2ccccc2)CC1 + [H] | 387.5 |
| C-H | CSN1C[CH]N(Cc2ccccc2)CC1 + [H] | 386.8 |
| C-H | CSN1CCN([CH]c2ccccc2)CC1 + [H] | 350.1 |
| C-N | CSN1CC[N]CC1 + [CH2]c1ccccc1 | 289.6 |
| N-S | C[S] + c1ccc(CN2CC[N]CC2)cc1 | 257.1 |
| C-S | [CH3] + [S]N1CCN(Cc2ccccc2)CC1 | 238.4 |

O=C(C=C(O)C1CO1)CCl

| bond | radicals formed | bond dissociation enthalpy (kJ/mol) |
| --- | --- | --- |
| C-O | O=C(C=[C]C1CO1)CCl + [OH] | 505.2 |
| C-H | O=C([C]=C(O)C1CO1)CCl + [H] | 494.5 |
| C-C | O=[C]CCl + [CH]=C(O)C1CO1 | 456.7 |
| C-H | O=C(C=C(O)C1[CH]O1)CCl + [H] | 436.6 |
| C-H | O=C(C=C(O)[C]1CO1)CCl + [H] | 402.9 |
| O-H | [O]C(=CC(=O)CCl)C1CO1 + [H] | 400.2 |
| C-H | O=C([CH]Cl)C=C(O)C1CO1 + [H] | 374.6 |
| C-C | O=[C]C=C(O)C1CO1 + [CH2]Cl | 353.2 |
| C-Cl | [CH2]C(=O)C=C(O)C1CO1 + [Cl] | 315.7 |

CC(C)(C)c1ccc(C#N)cc1C(C)(C)C

| bond | radicals formed | bond dissociation enthalpy (kJ/mol) |
| --- | --- | --- |
| C-C | CC(C)(C)c1c[c]ccc1C(C)(C)C + [C]#N | 564.6 |
| C-H | CC(C)(C)c1c[c]c(C#N)cc1C(C)(C)C + [H] | 478.6 |
| C-H | CC(C)(C)c1[c]c(C#N)ccc1C(C)(C)C + [H] | 452.2 |
| C-H | CC(C)(C)c1[c]cc(C#N)cc1C(C)(C)C + [H] | 447.6 |
| C-H | [CH2]C(C)(C)c1ccc(C#N)cc1C(C)(C)C + [H] | 410.7 |
| C-H | [CH2]C(C)(C)c1cc(C#N)ccc1C(C)(C)C + [H] | 407.1 |
| C-C | CC(C)(C)c1[c]cc(C#N)cc1 + C[C](C)C | 316.9 |
| C-C | C[C](C)C + CC(C)(C)c1[c]ccc(C#N)c1 | 316.0 |
| C-C | C[C](C)c1cc(C#N)ccc1C(C)(C)C + [CH3] | 280.8 |
| C-C | [CH3] + C[C](C)c1ccc(C#N)cc1C(C)(C)C | 280.4 |